Electron affinities of radicals (calculated, gas phase, 298.15 K, ±0.5 kcal/mol)

radical	anion	electron affinity (kcal/mol)
N#C[C](O)CCF	N#C[C-](O)CCF	30.9
N#CC([O])CCF	N#CC([O-])CCF	71.5
COC(=O)[CH]CCC=O	COC(=O)[CH-]CCC=O	43.4
COC(=O)CC[CH]C=O	COC(=O)CC[CH-]C=O	45.8
CSCOC(=O)[N]CS(C)(=O)=O	CSCOC(=O)[N-]CS(C)(=O)=O	85.6
CSCOC(=O)N[CH]S(C)(=O)=O	CSCOC(=O)N[CH-]S(C)(=O)=O	48.1
[CH2]S(=O)(=O)CNC(=O)OCSC	[CH2-]S(=O)(=O)CNC(=O)OCSC	63.1
[CH2]S(=O)(=O)CCCCCS(C)(=O)=O	[CH2-]S(=O)(=O)CCCCCS(C)(=O)=O	58.6
CS(=O)(=O)[CH]CCCCS(C)(=O)=O	CS(=O)(=O)[CH-]CCCCS(C)(=O)=O	54.0
[CH2]C(=O)c1nc(Cl)n[nH]1	[CH2-]C(=O)c1nc(Cl)n[nH]1	63.8
CC(=O)C1=NC(Cl)=N[N]1	CC(=O)c1nc(Cl)n[n-]1	95.5
C=C([O])CSC	C=C([O-])CSC	46.5